## Conformers (calculated, gas phase, atoms numbered as in the SMILES, hydrogens last, machine-learned potential, ±0.1 kcal/mol)

### C#CC1(NC(=O)N[C@H](Sc2nnsn2)C(F)F)CCCCC1

conformer	shape	ΔE (kcal/mol)
1	C2-C3-N4-C5 -177°; C3-N4-C5-O6 -9°; N4-C5-N7-C8 169°; C5-N7-C8-S9 -87°; N7-C8-S9-C10 -57°; C2 on C3 axial; N4 on C3 equatorial; hydrogen bond N7-H···N14 2.21 Å	0.00
2	C2-C3-N4-C5 -58°; C3-N4-C5-O6 -16°; N4-C5-N7-C8 -168°; C5-N7-C8-S9 62°; N7-C8-S9-C10 71°; C2 on C3 equatorial; N4 on C3 axial	1.55
3	C2-C3-N4-C5 178°; C3-N4-C5-O6 4°; N4-C5-N7-C8 -27°; C5-N7-C8-S9 76°; N7-C8-S9-C10 64°; C2 on C3 axial; N4 on C3 equatorial	4.21
4	C2-C3-N4-C5 57°; C3-N4-C5-O6 11°; N4-C5-N7-C8 -172°; C5-N7-C8-S9 -87°; N7-C8-S9-C10 149°; C2 on C3 axial; N4 on C3 equatorial	4.80

### C[Si](C)(C)CC[C@H](Br)C=O

conformer	shape	ΔE (kcal/mol)
1	C1-Si2-C5-C6 -178°; Si2-C5-C6-C7 -178°; C5-C6-C7-Br8 -170°; C6-C7-C9-O10 6°	0.00
2	C1-Si2-C5-C6 -58°; Si2-C5-C6-C7 180°; C5-C6-C7-Br8 -176°; C6-C7-C9-O10 -119°	0.05
3	C1-Si2-C5-C6 178°; Si2-C5-C6-C7 180°; C5-C6-C7-Br8 -66°; C6-C7-C9-O10 -3°	0.20
4	C1-Si2-C5-C6 159°; Si2-C5-C6-C7 66°; C5-C6-C7-Br8 -178°; C6-C7-C9-O10 -119°	1.12
5	C1-Si2-C5-C6 -59°; Si2-C5-C6-C7 -177°; C5-C6-C7-Br8 65°; C6-C7-C9-O10 -98°	1.16

### COc1cncc([N+](=O)[O-])c1

conformer	shape	ΔE (kcal/mol)
1	C1-O2-C3-C4 -180°; C6-C7-N8-O9 -180°	0.00
2	C1-O2-C3-C4 0°; C6-C7-N8-O9 -180°	0.66